**Electron affinities of radicals (calculated, gas phase, 298.15 K, ±2 kJ/mol)**

radical: anion | electron affinity (kJ/mol)
- CC(=O)N[C](N)C(=O)OCOC(C)=O: CC(=O)N[C-](N)C(=O)OCOC(C)=O | 150
- CC(=O)N[C](N)C(=O)OCO: CC(=O)N[C-](N)C(=O)OCO | 174
- CC(=O)NC([NH])C(=O)OCO: CC(=O)NC([NH-])C(=O)OCO | 192
- [CH2]C(=O)NC(N)C(=O)OCOC(C)=O: [CH2-]C(=O)NC(N)C(=O)OCOC(C)=O | 194
- CC(=O)NC([NH])C(=O)OCOC(C)=O: CC(=O)NC([NH-])C(=O)OCOC(C)=O | 198
- [CH2]C(=O)NC(N)C(=O)OCO: [CH2-]C(=O)NC(N)C(=O)OCO | 220
- [CH2]C(=O)OCOC(=O)C(N)NC(C)=O: [CH2-]C(=O)OCOC(=O)C(N)NC(C)=O | 234
- CC(=O)[N]C(N)C(=O)OCO: CC(=O)[N-]C(N)C(=O)OCO | 312
- CC(=O)[N]C(N)C(=O)OCOC(C)=O: CC(=O)[N-]C(N)C(=O)OCOC(C)=O | 323